# Geometry, computed (gas phase, Å, at the energy minimum)

## NC(=O)C(=O)C(N)=O, C3H4N2O3

12
NC(=O)C(=O)C(N)=O C3H4N2O3
O 0.3148 -1.2826 -1.0867
N 2.1122 -0.8148 0.2173
C 0.8571 -0.6286 -0.2097
O 0.7837 1.1327 1.3755
C 0.1590 0.5271 0.5436
H -1.4413 -0.5515 -1.1499
H 2.6729 -1.5312 -0.2046
O -1.7939 1.8434 0.8793
H 2.4783 -0.2178 0.9372
C -1.3104 0.9241 0.2594
N -1.9392 0.1860 -0.6736
H -2.8932 0.4133 -0.8880

Rotational constants (GHz): 3.642, 1.733, 1.174

## CC(=O)[C@H](Nc1ccc(Cl)cc1)C(=O)O, C10H10ClNO3

25
CC(=O)[C@H](Nc1ccc(Cl)cc1)C(=O)O C10H10ClNO3
C -1.2518 0.1678 1.2390
O -0.7612 -2.2514 -1.3758
C 0.9987 0.6221 -3.6602
C 1.3419 0.2061 -2.2635
C -1.0538 0.5756 3.5979
H -2.8863 0.7475 2.5076
C -0.8227 -1.0264 -1.8944
C 0.3032 0.2788 3.5444
H 1.8970 0.9806 -4.1516
H -1.8783 0.1128 0.3591
O -1.5786 -0.7181 -2.7731
H -0.3486 0.9099 -1.1775
H 1.7276 -0.4306 -0.0348
C 0.1831 -0.0422 -1.2809
H 1.9354 -0.2976 2.2868
C 0.1096 -0.1247 1.1686
H 0.9009 0.3263 4.4423
H 0.2198 1.3816 -3.6610
H 0.5957 -0.2336 -4.2015
C -1.8322 0.5206 2.4535
H -0.1021 -2.2030 -0.6574
C 0.8786 -0.0690 2.3333
Cl -1.7733 1.0201 5.1079
O 2.4792 0.0725 -1.8739
N 0.7183 -0.5255 -0.0351

Rotational constants (GHz): 1.249, 0.236, 0.216

## N#CC[N@]1C[C@@H]1c1ccc(Cl)cc1, C10H9ClN2

22
N#CC[N@]1C[C@@H]1c1ccc(Cl)cc1 C10H9ClN2
C -0.2041 -2.0072 -1.5342
H 0.4642 -3.1145 1.0394
C 1.4364 2.0374 -0.6660
H 1.3079 0.3128 -1.9226
H 0.8750 -1.9033 -1.5407
C -0.9881 -0.8725 -0.9927
H -0.6140 -2.6326 -2.3130
C -0.3316 0.3856 -0.5377
C -0.9228 1.1252 0.4897
C -0.3430 2.2990 0.9497
C -0.6264 -1.6984 2.1160
H 2.3481 2.4057 -1.1126
H -2.0001 -0.7487 -1.3559
C 0.8368 2.7442 0.3659
C 0.8468 0.8588 -1.1112
H -1.8364 0.7699 0.9473
H 0.9285 -1.4306 0.7534
N -0.8488 -2.1324 -0.2277
C 0.0777 -2.1066 0.8946
Cl 1.5680 4.2054 0.9335
H -0.7931 2.8620 1.7533
N -1.1809 -1.3593 3.0716

Rotational constants (GHz): 1.320, 0.412, 0.345

## CN(C)/C=C/[C@H]1C[C@H]1CCl, C8H14ClN

24
CN(C)/C=C/[C@H]1C[C@H]1CCl C8H14ClN
H 1.0415 2.4675 0.7196
H -1.2480 2.9706 1.5255
H 1.4445 -2.0461 -0.7163
C -0.3012 -0.0291 -0.8492
C 0.6363 0.4674 -0.0275
C -0.9702 1.9341 1.4132
C -0.0999 -0.0188 2.8389
C 0.0764 1.3762 2.3434
H -1.8786 -0.6670 -2.7685
H 1.8535 -1.1207 -2.1729
H 0.5212 2.0601 3.0525
H 1.6191 0.0162 0.0174
C -0.8853 -1.0865 -2.9157
Cl 1.4884 -0.7679 3.2259
H -1.7811 1.2746 1.1396
H 1.0308 -2.6896 -2.3092
H -0.9917 -2.0871 -3.3307
N -0.1988 -1.1627 -1.6416
C 1.1046 -1.7811 -1.7156
H -1.2715 0.4507 -0.9089
H -0.5573 -0.6506 2.0832
C 0.3998 1.6111 0.8854
H -0.6822 -0.0587 3.7546
H -0.3502 -0.4629 -3.6431

Rotational constants (GHz): 1.671, 0.593, 0.479